**Electron affinities of radicals, computed (gas phase, 298.15 K, ±0.02 eV)**

{"radical": "CC(C)CCC[NH]", "anion": "CC(C)CCC[NH-]", "electron_affinity_ev": 0.773}
{"radical": "CC(C)C(C)C[NH]", "anion": "CC(C)C(C)C[NH-]", "electron_affinity_ev": 0.800}
{"radical": "CC(C[NH])C(C)(C)C", "anion": "CC(C[NH-])C(C)(C)C", "electron_affinity_ev": 0.848}
{"radical": "CC(=O)OCC(C)C[NH]", "anion": "CC(=O)OCC(C)C[NH-]", "electron_affinity_ev": 0.965}
{"radical": "CC(C)C(CN)CC[NH]", "anion": "CC(C)C(CN)CC[NH-]", "electron_affinity_ev": 1.110}
{"radical": "CC(C)C(C[NH])CCN", "anion": "CC(C)C(C[NH-])CCN", "electron_affinity_ev": 1.210}
{"radical": "C[C](CN)C(N)=O", "anion": "C[C-](CN)C(N)=O", "electron_affinity_ev": 1.338}
{"radical": "[CH2]C(=O)OCC(C)CN", "anion": "[CH2-]C(=O)OCC(C)CN", "electron_affinity_ev": 1.982}
{"radical": "CC(CN)B([O])O", "anion": "CC(CN)B([O-])O", "electron_affinity_ev": 2.643}
{"radical": "CC(CN)C([NH])=O", "anion": "CC(CN)C([NH-])=O", "electron_affinity_ev": 3.001}